# Bond strengths, computed (isolated molecules, 298.15 K, ±2 kJ/mol)

## C1NCC2CCOC2N1

bond: radicals formed; bond dissociation enthalpy (kJ/mol)
C-H: [CH]1NCC2CCOC2N1 + [H] (hydrogen atom); 379
N-H: C1[N]CC2CCOC2N1 + [H] (hydrogen atom); 406
C-H: [CH]1NCNC2OCCC12 + [H] (hydrogen atom); 399
C-H: C1NC[C]2CCOC2N1 + [H] (hydrogen atom); 412
C-H: [CH]1COC2NCNCC12 + [H] (hydrogen atom); 408
C-H: [CH]1CC2CNCNC2O1 + [H] (hydrogen atom); 397
C-H: C1NCC2CCO[C]2N1 + [H] (hydrogen atom); 393
N-H: C1[N]C2OCCC2CN1 + [H] (hydrogen atom); 405

## C1NCC2CNCSC2S1

C-H: [CH]1NCC2CNCSC2S1 + [H] (hydrogen atom); 380
N-H: C1[N]CC2CNCSC2S1 + [H] (hydrogen atom); 398
C-H: [CH]1NCSC2SCNCC12 + [H] (hydrogen atom); 401
C-H: C1NC[C]2CNCSC2S1 + [H] (hydrogen atom); 406
C-H: C1NCC2CNCS[C]2S1 + [H] (hydrogen atom); 370